Deprotonation enthalpy by substituent (computed, gas phase, 298.15 K, ±0.5 kcal/mol):

substituent: molecule; product; deprotonation enthalpy (kcal/mol)
carboxy: O=C(O)CNS(=O)(=O)CO; O=C(O)[CH-]NS(=O)(=O)CO; 334.5
nitro: O=[N+]([O-])CNS(=O)(=O)CO; O=[N+]([O-])[CH-]NS(=O)(=O)CO; 327.2
cyano: N#CCNS(=O)(=O)CO; N#C[CH-]NS(=O)(=O)CO; 345.3
formyl: O=CCNS(=O)(=O)CO; O=C[CH-]NS(=O)(=O)CO; 328.9
methoxycarbonyl: COC(=O)CNS(=O)(=O)CO; COC(=O)[CH-]NS(=O)(=O)CO; 341.2
acetyl: CC(=O)CNS(=O)(=O)CO; CC(=O)[CH-]NS(=O)(=O)CO; 332.5
carbamoyl: NC(=O)CNS(=O)(=O)CO; NC(=O)[CH-]NS(=O)(=O)CO; 343.3
methylsulfonyl: CS(=O)(=O)CNS(=O)(=O)CO; CS(=O)(=O)[CH-]NS(=O)(=O)CO; 345.8